Bond lengths and angles (calculated, gas phase, atoms numbered as in the SMILES, hydrogens last)

O=C(OCCO)c1nnsc1O:

bond: length (Å)
O1=C2: 1.223
C2-O3: 1.321
O3-C4: 1.444
C4-C5: 1.506
C5-O6: 1.411
C2-C7: 1.457
C7:N8: 1.363
N8:N9: 1.274
N9:S10: 1.723
S10:C11: 1.697
C11-O12: 1.320
C11:C7: 1.384

angle: value (degrees)
O1-C2-O3: 124.2
O1-C2-C7: 121.0
O3-C2-C7: 114.8
C2-O3-C4: 115.8
O3-C4-C5: 105.6
C4-C5-O6: 111.9
C2-C7-N8: 125.4
C2-C7-C11: 120.4
N8-C7-C11: 114.1
C7-N8-N9: 114.3
N8-N9-S10: 111.8
N9-S10-C11: 91.8
S10-C11-O12: 124.8
S10-C11-C7: 108.0

O=C(OCCOc1ccncn1)c1ccc2ccncc2c1:

bond: length (Å)
O1=C2: 1.206
C2-O3: 1.344
O3-C4: 1.430
C4-C5: 1.507
C5-O6: 1.432
O6-C7: 1.342
C7:C8: 1.398
C8:C9: 1.376
C9:N10: 1.346
N10:C11: 1.324
C11:N12: 1.338
C2-C13: 1.485
C13:C14: 1.417
C14:C15: 1.368
C15:C16: 1.418
C16:C17: 1.413
C17:C18: 1.370
C18:N19: 1.361
N19:C20: 1.313
C20:C21: 1.420
C21:C22: 1.413
N12:C7: 1.321
C22:C13: 1.375
C21:C16: 1.413

angle: value (degrees)
O1-C2-O3: 123.3
O1-C2-C13: 124.6
O3-C2-C13: 112.0
C2-O3-C4: 115.6
O3-C4-C5: 106.2
C4-C5-O6: 109.0
C5-O6-C7: 117.8
O6-C7-C8: 117.1
O6-C7-N12: 120.6
C8-C7-N12: 122.3
C7-C8-C9: 116.1
C8-C9-N10: 123.0
C9-N10-C11: 115.1
N10-C11-N12: 127.5

O=C(OCCc1coc2ccccc12)c1nsnc1Cl:

bond: length (Å)
O1=C2: 1.202
C2-O3: 1.338
O3-C4: 1.438
C4-C5: 1.523
C5-C6: 1.495
C6:C7: 1.353
C7:O8: 1.368
O8:C9: 1.362
C9:C10: 1.385
C10:C11: 1.388
C11:C12: 1.404
C12:C13: 1.387
C13:C14: 1.399
C2-C15: 1.488
C15:N16: 1.321
N16:S17: 1.621
S17:N18: 1.626
N18:C19: 1.314
C19-Cl20: 1.701
C14:C6: 1.447
C19:C15: 1.431
C14:C9: 1.397

angle: value (degrees)
O1-C2-O3: 126.0
O1-C2-C15: 123.2
O3-C2-C15: 110.9
C2-O3-C4: 116.1
O3-C4-C5: 109.0
C4-C5-C6: 112.6
C5-C6-C7: 127.5
C5-C6-C14: 127.4
C7-C6-C14: 105.1
C6-C7-O8: 112.9
C7-O8-C9: 105.8
O8-C9-C10: 125.7
O8-C9-C14: 110.5
C10-C9-C14: 123.7

O=C(OCCc1conn1)[C@H]1CCC[C@H]2C[C@H]21:

bond: length (Å)
O1=C2: 1.205
C2-O3: 1.348
O3-C4: 1.433
C4-C5: 1.522
C5-C6: 1.486
C6:C7: 1.353
C7:O8: 1.333
O8:N9: 1.426
N9:N10: 1.254
C2-C11: 1.509
C11-C12: 1.524
C12-C13: 1.522
C13-C14: 1.526
C14-C15: 1.521
C15-C16: 1.506
C16-C17: 1.502
N10:C6: 1.383
C17-C11: 1.520
C17-C15: 1.509

angle: value (degrees)
O1-C2-O3: 123.4
O1-C2-C11: 125.7
O3-C2-C11: 110.9
C2-O3-C4: 115.4
O3-C4-C5: 110.7
C4-C5-C6: 110.8
C5-C6-C7: 132.1
C5-C6-N10: 122.2
C7-C6-N10: 105.7
C6-C7-O8: 109.4
C7-O8-N9: 105.9
O8-N9-N10: 108.1
N9-N10-C6: 111.0
C2-C11-C12: 111.6

O=C(OCCc1conn1)[C@H]1CCC[C@@H]2C[C@H]21:

bond: length (Å)
O1=C2: 1.206
C2-O3: 1.348
O3-C4: 1.434
C4-C5: 1.521
C5-C6: 1.487
C6:C7: 1.352
C7:O8: 1.334
O8:N9: 1.425
N9:N10: 1.254
C2-C11: 1.507
C11-C12: 1.566
C12-C13: 1.551
C13-C14: 1.554
C14-C15: 1.504
C15-C16: 1.511
C16-C17: 1.507
N10:C6: 1.382
C17-C11: 1.503
C17-C15: 1.496

angle: value (degrees)
O1-C2-O3: 123.1
O1-C2-C11: 126.5
O3-C2-C11: 110.3
C2-O3-C4: 115.6
O3-C4-C5: 110.8
C4-C5-C6: 111.9
C5-C6-C7: 132.5
C5-C6-N10: 121.8
C7-C6-N10: 105.7
C6-C7-O8: 109.4
C7-O8-N9: 105.8
O8-N9-N10: 108.1
N9-N10-C6: 111.0
C2-C11-C12: 113.4

O=C(OCCc1conn1)[C@H]1CCC[C@@H]2C[C@@H]21:

bond: length (Å)
O1=C2: 1.206
C2-O3: 1.347
O3-C4: 1.434
C4-C5: 1.521
C5-C6: 1.486
C6:C7: 1.352
C7:O8: 1.334
O8:N9: 1.425
N9:N10: 1.254
C2-C11: 1.510
C11-C12: 1.538
C12-C13: 1.522
C13-C14: 1.525
C14-C15: 1.510
C15-C16: 1.501
C16-C17: 1.507
N10:C6: 1.382
C17-C11: 1.518
C17-C15: 1.509

angle: value (degrees)
O1-C2-O3: 123.2
O1-C2-C11: 126.3
O3-C2-C11: 110.4
C2-O3-C4: 115.7
O3-C4-C5: 111.7
C4-C5-C6: 112.2
C5-C6-C7: 132.0
C5-C6-N10: 122.2
C7-C6-N10: 105.7
C6-C7-O8: 109.4
C7-O8-N9: 105.8
O8-N9-N10: 108.1
N9-N10-C6: 111.0
C2-C11-C12: 108.5